**Computed bonds broken and formed (isolated molecules, 298.15 K, bond dissociation enthalpies in kcal/mol, machine-learned potential, ±0.5 kcal/mol)**

OC(S)Cc1cnoc1 + Br -> Brc1cnoc1 + CC(O)S; broken C-C in OC(S)Cc1cnoc1 112.0, Br-H in Br 87.2; formed C-Br in Brc1cnoc1 86.1, C-H in CC(O)S 101.6; ΔH 199.2 - 187.7 = 11.5 kcal/mol